Bonds broken and formed, computed (isolated molecules, 298.15 K, bond dissociation enthalpies in kJ/mol, ±3 kJ/mol)

CS(=O)(=O)c1cccc(C2CC2)n1 + chlorine (ClCl) → CS(=O)(=O)c1cccc(C2CC2Cl)n1 + hydrogen chloride (Cl): ΔH -116.3 kJ/mol
  broken: C-H in CS(=O)(=O)c1cccc(C2CC2)n1 456.6, Cl-Cl in chlorine (ClCl) 242.0
  formed: C-Cl in CS(=O)(=O)c1cccc(C2CC2Cl)n1 383.8, H-Cl in hydrogen chloride (Cl) 431.1

CC(C)CCC(CC1CC1)S(C)(=O)=O + bromine (BrBr) → CS(=O)(=O)C(Br)CC1CC1 + CC(C)CCBr: ΔH -21.7 kJ/mol
  broken: C-C in CC(C)CCC(CC1CC1)S(C)(=O)=O 371.5, Br-Br in bromine (BrBr) 192.5
  formed: C-Br in CS(=O)(=O)C(Br)CC1CC1 286.3, C-Br in CC(C)CCBr 299.4

NNc1nnno1 + hydrogen chloride (Cl) → NCl + Nc1nnno1: ΔH 18.1 kJ/mol
  broken: N-N in NNc1nnno1 271.6, Cl-H in hydrogen chloride (Cl) 431.1
  formed: N-Cl in NCl 256.4, N-H in Nc1nnno1 428.2

CN(C)CSCC(C)(C)C + methane (C) → CSCN(C)C + neopentane (CC(C)(C)C): ΔH 13.7 kJ/mol
  broken: S-C in CN(C)CSCC(C)(C)C 307.4, C-H in methane (C) 438.0
  formed: S-C in CSCN(C)C 302.8, C-H in neopentane (CC(C)(C)C) 428.9

FC(F)(F)c1ccc(C2CCN2)cc1 + water (O) → OC1CCN1 + trifluoromethylbenzene (FC(F)(F)c1ccccc1): ΔH 31.8 kJ/mol
  broken: C-C in FC(F)(F)c1ccc(C2CCN2)cc1 425.5, O-H in water (O) 496.4
  formed: C-O in OC1CCN1 417.0, C-H in trifluoromethylbenzene (FC(F)(F)c1ccccc1) 473.1